Tautomeric equilibria (calculated, gas phase, 298.15 K, ±0.4 kcal/mol):

| tautomer A | tautomer B | ΔH (A to B) (kcal/mol) | ΔG (A to B) (kcal/mol) | B at equilibrium (%) |
| --- | --- | --- | --- | --- |
| O=C(C=CCO)C1CC1 | OCC=CC(O)=C1CC1 | 20.9 | 20.6 | <1 |
| CSC(C)CCC=O | CSC(C)CC=CO | 9.5 | 8.3 | <1 |
| O=C(O)CCC(=O)O | O=C(O)CC=C(O)O | 22.7 | 23.0 | <1 |
| O=C(O)CCC(=O)O | OC(O)=CC=C(O)O | 45.9 | 45.8 | <1 |
| CN(C)C1CC1=O | CN(C)C1C=C1O | 19.1 | 19.0 | <1 |
| CN(C)C1CC1=O | CN(C)C1=C(O)C1 | 20.4 | 19.5 | <1 |
| CCCC=NO | CCCCN=O | 15.4 | 15.1 | <1 |
| CC(OO)[N+](=O)[O-] | CC(OO)=[N+]([O-])O | 15.0 | 14.6 | <1 |
| [O-][N+]#CO | O=C=[NH+][O-] | 4.2 | 4.0 | <1 |
| C=CCN(C)C(=O)CN | C=CCN(C)C(O)C=N | 21.0 | 22.2 | <1 |
| C=CCN(C)C(=O)CN | C=CCN(C)C(O)=CN | 23.3 | 23.7 | <1 |
| CSC(C)=S | C=C(S)SC | 11.5 | 11.5 | <1 |
| CC(=O)OCC(C)C#N | C=C(O)OCC(C)C#N | 26.4 | 26.7 | <1 |
| NC1CCCC(C=O)O1 | NC1CCCC(=CO)O1 | 4.7 | 5.2 | <1 |
| N#CCNC(=O)CS | N#CCNC(O)=CS | 19.5 | 20.0 | <1 |
| N#CCNC(=O)CS | N#CCNC(O)C=S | 28.2 | 28.7 | <1 |
| N#CCNC(=O)CS | N#CCN=C(O)CS | 12.5 | 12.9 | <1 |